**Reaction energies (calculated, isolated molecules, 298.15 K, ±0.6 kcal/mol)**

reaction	heat of reaction (kcal/mol)
FC1CN(SCCl)CCO1 + hydrogen chloride, Cl = CSN1CCOC(F)C1 + chlorine, ClCl	27.7
SC1CCN(S)C(Cl)C1 + hydrogen chloride, Cl = SC1CCN(S)CC1 + chlorine, ClCl	35.0
CN=CCC(C)C(=O)OC + water, O = COC(=O)C(C)CC=O + methylamine, CN	5.1
OCC1C=CCC(O)C=C1 = OCC1C=CC=CC=C1 + water, O	-1.0
CP(C)c1ncsc1[N+](=O)[O-] + water, O = CP(C)c1cscn1 + nitric acid, O[N+](=O)[O-]	23.0
CCc1csc(C(=O)O)n1 + water, O = CCc1csc(C=O)n1 + hydrogen peroxide, OO	86.3